Conformers, computed (gas phase, atoms numbered as in the SMILES, hydrogens last, ±0.1 kcal/mol)

c1nc(CC[C@@H](NCc2nsc3nnncc23)c2nnsn2)c[nH]1

conformer  shape                                                                                     energy above the lowest (kcal/mol)
1          N2-C3-C4-C5 -56°; C3-C4-C5-C6 -57°; C4-C5-C6-N7 169°; C5-C6-N7-C8 -150°; C6-N7-C8-C9 64°  0.00
2          N2-C3-C4-C5 41°; C3-C4-C5-C6 54°; C4-C5-C6-N7 70°; C5-C6-N7-C8 -158°; C6-N7-C8-C9 72°     0.39
3          N2-C3-C4-C5 48°; C3-C4-C5-C6 66°; C4-C5-C6-N7 -68°; C5-C6-N7-C8 -169°; C6-N7-C8-C9 -93°   0.83
4          N2-C3-C4-C5 74°; C3-C4-C5-C6 -67°; C4-C5-C6-N7 165°; C5-C6-N7-C8 -70°; C6-N7-C8-C9 -63°   4.28
5          N2-C3-C4-C5 -59°; C3-C4-C5-C6 -83°; C4-C5-C6-N7 -67°; C5-C6-N7-C8 -160°; C6-N7-C8-C9 75°  4.69

c1nc(CC[C@@H]2CC[C@@H]3CCN[C@@H]23)co1

conformer  shape                                                  energy above the lowest (kcal/mol)
1          N2-C3-C4-C5 57°; C3-C4-C5-C6 60°; C4-C5-C6-C7 176°     0.00
2          N2-C3-C4-C5 82°; C3-C4-C5-C6 63°; C4-C5-C6-C7 -179°    0.39
3          N2-C3-C4-C5 -64°; C3-C4-C5-C6 178°; C4-C5-C6-C7 -179°  1.13
4          N2-C3-C4-C5 -64°; C3-C4-C5-C6 -63°; C4-C5-C6-C7 -63°   1.21
5          N2-C3-C4-C5 -62°; C3-C4-C5-C6 178°; C4-C5-C6-C7 -64°   1.27

c1nc(CC[C@@H]2CC[C@@H]3CCN[C@H]23)co1

conformer  shape                                                  energy above the lowest (kcal/mol)
1          N2-C3-C4-C5 -57°; C3-C4-C5-C6 -58°; C4-C5-C6-C7 -159°  0.00
2          N2-C3-C4-C5 62°; C3-C4-C5-C6 -176°; C4-C5-C6-C7 -64°   1.38
3          N2-C3-C4-C5 82°; C3-C4-C5-C6 -60°; C4-C5-C6-C7 -60°    1.62
4          N2-C3-C4-C5 58°; C3-C4-C5-C6 61°; C4-C5-C6-C7 174°     2.56

c1nc(CC[C@@H]2CC[C@H]3CCN[C@@H]32)co1

conformer  shape                                                  energy above the lowest (kcal/mol)
1          N2-C3-C4-C5 -83°; C3-C4-C5-C6 46°; C4-C5-C6-C7 -179°   0.00
2          N2-C3-C4-C5 -65°; C3-C4-C5-C6 173°; C4-C5-C6-C7 -169°  0.57
3          N2-C3-C4-C5 58°; C3-C4-C5-C6 60°; C4-C5-C6-C7 -170°    0.60
4          N2-C3-C4-C5 -59°; C3-C4-C5-C6 -61°; C4-C5-C6-C7 -66°   0.81
5          N2-C3-C4-C5 62°; C3-C4-C5-C6 65°; C4-C5-C6-C7 -168°    0.87

c1nc(CC[C@@H]2CC[C@H]3CCN[C@H]32)co1

conformer  shape                                                  energy above the lowest (kcal/mol)
1          N2-C3-C4-C5 62°; C3-C4-C5-C6 65°; C4-C5-C6-C7 -179°    0.00
2          N2-C3-C4-C5 -65°; C3-C4-C5-C6 177°; C4-C5-C6-C7 -66°   0.20
3          N2-C3-C4-C5 -61°; C3-C4-C5-C6 176°; C4-C5-C6-C7 -177°  0.27
4          N2-C3-C4-C5 53°; C3-C4-C5-C6 70°; C4-C5-C6-C7 -71°     0.53
5          N2-C3-C4-C5 58°; C3-C4-C5-C6 58°; C4-C5-C6-C7 -176°    1.00

c1nc(CC[C@@H]2CCC[C@@H]3CCNC[C@@H]3C2)ns1

conformer  shape                                                                                          energy above the lowest (kcal/mol)
1          N2-C3-C4-C5 59°; C3-C4-C5-C6 64°; C4-C5-C6-C7 58°; C9 on C10 equatorial; C16 on C15 axial      0.00
2          N2-C3-C4-C5 -70°; C3-C4-C5-C6 -63°; C4-C5-C6-C7 -148°; C9 on C10 equatorial; C16 on C15 axial  0.14
3          N2-C3-C4-C5 113°; C3-C4-C5-C6 -56°; C4-C5-C6-C7 -58°; C9 on C10 equatorial; C16 on C15 axial   0.23
4          N2-C3-C4-C5 69°; C3-C4-C5-C6 -172°; C4-C5-C6-C7 -58°; C9 on C10 equatorial; C16 on C15 axial   0.48
5          N2-C3-C4-C5 50°; C3-C4-C5-C6 82°; C4-C5-C6-C7 -60°; C9 on C10 equatorial; C16 on C15 axial     0.95